# Enthalpies of homolysis, computed (isolated molecules, 298.15 K, some bonds left out, ±0.4 kcal/mol)

## S=C=NCS

bond	radicals formed	enthalpy of homolysis (kcal/mol)
S-H	[S]CN=C=S + [H]	87.5
C-H	S=C=N[CH]S + [H]	86.4
C-N	[N]=C=S + [CH2]S	65.7
C-S	[CH2]N=C=S + [SH]	63.5

## O=C(O)C=C=CC1CC1

bond	radicals formed	enthalpy of homolysis (kcal/mol)
C-H	O=C(O)C=C=CC1[CH]C1 + [H]	109.2
C-O	O=[C]C=C=CC1CC1 + [OH]	108.7
C-H	O=C(O)C=C=C[C]1CC1 + [H]	98.2
C-H	O=C(O)[C]=C=CC1CC1 + [H]	90.3
C-C	[CH]=C=CC(=O)O + [CH]1CC1	88.7
C-H	O=C(O)C=C=[C]C1CC1 + [H]	85.0
C-C	O=[C]O + [CH]=C=CC1CC1	80.8